**Tautomeric equilibria (calculated, gas phase, 298.15 K, ±2 kJ/mol)**

| tautomer A | tautomer B | ΔH (A to B) (kJ/mol) | ΔG (A to B) (kJ/mol) | B at equilibrium (%) |
| --- | --- | --- | --- | --- |
| CC#CC(C=O)C=CNC(C)=O | C=C(O)N=CCC(C#CC)=CO | 99 | 105 | <1 |
| CC#CC(C=O)C=CNC(C)=O | CC#CC(=CO)CC=NC(C)=O | 38 | 41 | <1 |
| CC#CC(C=O)C=CNC(C)=O | CC#CC(C=O)C=CN=C(C)O | 55 | 58 | <1 |
| CC#CC(C=O)C=CNC(C)=O | C=C(O)NC=CC(C#CC)=CO | 97 | 97 | <1 |
| CC#CC(C=O)C=Cc1ccco1 | CC#CC(C=Cc1ccco1)=CO | -19 | -16 | >99 |
| CC#CC=CC(C=O)[Si](C)(C)C | CC#CC=CC(=CO)[Si](C)(C)C | 30 | 29 | <1 |
| CC(=O)C(C=O)C=CC(C)(C)C | C=C(O)C(C=O)=CCC(C)(C)C | 20 | 27 | <1 |
| CC(=O)C(C=O)C=CC(C)(C)C | C=C(O)C(C=O)C=CC(C)(C)C | 45 | 49 | <1 |
| CC(=O)C(C=O)C=CC(C)(C)C | CC(=O)C(C=CC(C)(C)C)=CO | -26 | -21 | >99 |
| CC(=O)C(C=O)C=CC(C)(C)C | C=C(O)C(C=CC(C)(C)C)=CO | 49 | 55 | <1 |